Bond dissociation enthalpy by substituent (calculated, isolated molecules, 298.15 K, ±0.5 kcal/mol)

{"substituent": "2-hydroxyethyl", "molecule": "O=C(OCCCO)OC[N+](=O)[O-]", "product": "[O]C(=O)OCCCO + [CH2][N+](=O)[O-]", "bond_dissociation_enthalpy_kcal_per_mol": 86.5}
{"substituent": "H", "molecule": "COC(=O)OC[N+](=O)[O-]", "product": "COC([O])=O + [CH2][N+](=O)[O-]", "bond_dissociation_enthalpy_kcal_per_mol": 87.6}
{"substituent": "4-methoxyphenyl", "molecule": "COc1ccc(COC(=O)OC[N+](=O)[O-])cc1", "product": "COc1ccc(COC([O])=O)cc1 + [CH2][N+](=O)[O-]", "bond_dissociation_enthalpy_kcal_per_mol": 87.6}
{"substituent": "methoxymethyl", "molecule": "COCCOC(=O)OC[N+](=O)[O-]", "product": "COCCOC([O])=O + [CH2][N+](=O)[O-]", "bond_dissociation_enthalpy_kcal_per_mol": 87.8}
{"substituent": "fluoro", "molecule": "O=C(OCF)OC[N+](=O)[O-]", "product": "[O]C(=O)OCF + [CH2][N+](=O)[O-]", "bond_dissociation_enthalpy_kcal_per_mol": 88.2}
{"substituent": "chloro", "molecule": "O=C(OCCl)OC[N+](=O)[O-]", "product": "[O]C(=O)OCCl + [CH2][N+](=O)[O-]", "bond_dissociation_enthalpy_kcal_per_mol": 88.4}

{"substituent": "2-furyl", "molecule": "O=C(O)C(C(=O)O)c1ccco1", "product": "O=[C]O + O=C(O)[CH]c1ccco1", "bond_dissociation_enthalpy_kcal_per_mol": 65.5}
{"substituent": "2-thienyl", "molecule": "O=C(O)C(C(=O)O)c1cccs1", "product": "O=[C]O + O=C(O)[CH]c1cccs1", "bond_dissociation_enthalpy_kcal_per_mol": 65.8}
{"substituent": "vinyl", "molecule": "C=CC(C(=O)O)C(=O)O", "product": "C=C[CH]C(=O)O + O=[C]O", "bond_dissociation_enthalpy_kcal_per_mol": 68.8}
{"substituent": "propynyl", "molecule": "CC#CC(C(=O)O)C(=O)O", "product": "CC#C[CH]C(=O)O + O=[C]O", "bond_dissociation_enthalpy_kcal_per_mol": 70.4}
{"substituent": "ethynyl", "molecule": "C#CC(C(=O)O)C(=O)O", "product": "C#C[CH]C(=O)O + O=[C]O", "bond_dissociation_enthalpy_kcal_per_mol": 70.7}
{"substituent": "isopropenyl", "molecule": "C=C(C)C(C(=O)O)C(=O)O", "product": "C=C(C)[CH]C(=O)O + O=[C]O", "bond_dissociation_enthalpy_kcal_per_mol": 70.9}
{"substituent": "mercapto", "molecule": "O=C(O)C(S)C(=O)O", "product": "O=[C]O + O=C(O)[CH]S", "bond_dissociation_enthalpy_kcal_per_mol": 71.2}
{"substituent": "4-chlorophenyl", "molecule": "O=C(O)C(C(=O)O)c1ccc(Cl)cc1", "product": "O=[C]O + O=C(O)[CH]c1ccc(Cl)cc1", "bond_dissociation_enthalpy_kcal_per_mol": 71.5}
{"substituent": "4-methylphenyl", "molecule": "Cc1ccc(C(C(=O)O)C(=O)O)cc1", "product": "Cc1ccc([CH]C(=O)O)cc1 + O=[C]O", "bond_dissociation_enthalpy_kcal_per_mol": 71.6}
{"substituent": "4-cyanophenyl", "molecule": "N#Cc1ccc(C(C(=O)O)C(=O)O)cc1", "product": "N#Cc1ccc([CH]C(=O)O)cc1 + O=[C]O", "bond_dissociation_enthalpy_kcal_per_mol": 71.8}
{"substituent": "phenyl", "molecule": "O=C(O)C(C(=O)O)c1ccccc1", "product": "O=[C]O + O=C(O)[CH]c1ccccc1", "bond_dissociation_enthalpy_kcal_per_mol": 71.9}
{"substituent": "4-nitrophenyl", "molecule": "O=C(O)C(C(=O)O)c1ccc([N+](=O)[O-])cc1", "product": "O=[C]O + O=C(O)[CH]c1ccc([N+](=O)[O-])cc1", "bond_dissociation_enthalpy_kcal_per_mol": 72.0}
{"substituent": "dimethylamino", "molecule": "CN(C)C(C(=O)O)C(=O)O", "product": "CN(C)[CH]C(=O)O + O=[C]O", "bond_dissociation_enthalpy_kcal_per_mol": 72.5}
{"substituent": "amino", "molecule": "NC(C(=O)O)C(=O)O", "product": "N[CH]C(=O)O + O=[C]O", "bond_dissociation_enthalpy_kcal_per_mol": 73.0}
{"substituent": "methylthio", "molecule": "CSC(C(=O)O)C(=O)O", "product": "CS[CH]C(=O)O + O=[C]O", "bond_dissociation_enthalpy_kcal_per_mol": 73.0}
{"substituent": "4-pyridyl", "molecule": "O=C(O)C(C(=O)O)c1ccncc1", "product": "O=[C]O + O=C(O)[CH]c1ccncc1", "bond_dissociation_enthalpy_kcal_per_mol": 73.1}
{"substituent": "cyano", "molecule": "N#CC(C(=O)O)C(=O)O", "product": "N#C[CH]C(=O)O + O=[C]O", "bond_dissociation_enthalpy_kcal_per_mol": 74.6}
{"substituent": "acetamido", "molecule": "CC(=O)NC(C(=O)O)C(=O)O", "product": "CC(=O)N[CH]C(=O)O + O=[C]O", "bond_dissociation_enthalpy_kcal_per_mol": 75.8}
{"substituent": "hydroxy", "molecule": "O=C(O)C(O)C(=O)O", "product": "O=[C]O + O=C(O)[CH]O", "bond_dissociation_enthalpy_kcal_per_mol": 75.9}
{"substituent": "phenoxy", "molecule": "O=C(O)C(Oc1ccccc1)C(=O)O", "product": "O=[C]O + O=C(O)[CH]Oc1ccccc1", "bond_dissociation_enthalpy_kcal_per_mol": 76.0}
{"substituent": "methoxy", "molecule": "COC(C(=O)O)C(=O)O", "product": "CO[CH]C(=O)O + O=[C]O", "bond_dissociation_enthalpy_kcal_per_mol": 77.2}
{"substituent": "acetoxy", "molecule": "CC(=O)OC(C(=O)O)C(=O)O", "product": "CC(=O)O[CH]C(=O)O + O=[C]O", "bond_dissociation_enthalpy_kcal_per_mol": 78.6}
{"substituent": "bromo", "molecule": "O=C(O)C(Br)C(=O)O", "product": "O=[C]O + O=C(O)[CH]Br", "bond_dissociation_enthalpy_kcal_per_mol": 78.9}
{"substituent": "acetyl", "molecule": "CC(=O)C(C(=O)O)C(=O)O", "product": "CC(=O)[CH]C(=O)O + O=[C]O", "bond_dissociation_enthalpy_kcal_per_mol": 80.0}
{"substituent": "methoxycarbonyl", "molecule": "COC(=O)C(C(=O)O)C(=O)O", "product": "COC(=O)[CH]C(=O)O + O=[C]O", "bond_dissociation_enthalpy_kcal_per_mol": 80.7}
{"substituent": "nitro", "molecule": "O=C(O)C(C(=O)O)[N+](=O)[O-]", "product": "O=[C]O + O=C(O)[CH][N+](=O)[O-]", "bond_dissociation_enthalpy_kcal_per_mol": 80.8}
{"substituent": "oxiranyl", "molecule": "O=C(O)C(C(=O)O)C1CO1", "product": "O=[C]O + O=C(O)[CH]C1CO1", "bond_dissociation_enthalpy_kcal_per_mol": 81.5}
{"substituent": "methyl", "molecule": "CC(C(=O)O)C(=O)O", "product": "C[CH]C(=O)O + O=[C]O", "bond_dissociation_enthalpy_kcal_per_mol": 81.6}
{"substituent": "isopropyl", "molecule": "CC(C)C(C(=O)O)C(=O)O", "product": "CC(C)[CH]C(=O)O + O=[C]O", "bond_dissociation_enthalpy_kcal_per_mol": 82.6}
{"substituent": "chloromethyl", "molecule": "O=C(O)C(CCl)C(=O)O", "product": "O=[C]O + O=C(O)[CH]CCl", "bond_dissociation_enthalpy_kcal_per_mol": 82.8}
{"substituent": "tert-butyl", "molecule": "CC(C)(C)C(C(=O)O)C(=O)O", "product": "CC(C)(C)[CH]C(=O)O + O=[C]O", "bond_dissociation_enthalpy_kcal_per_mol": 82.9}
{"substituent": "2-hydroxyethyl", "molecule": "O=C(O)C(CCO)C(=O)O", "product": "O=[C]O + O=C(O)[CH]CCO", "bond_dissociation_enthalpy_kcal_per_mol": 83.1}
{"substituent": "cyanomethyl", "molecule": "N#CCC(C(=O)O)C(=O)O", "product": "N#CC[CH]C(=O)O + O=[C]O", "bond_dissociation_enthalpy_kcal_per_mol": 83.2}
{"substituent": "carboxymethyl", "molecule": "O=C(O)CC(C(=O)O)C(=O)O", "product": "O=C(O)[CH]CC(=O)O + O=[C]O", "bond_dissociation_enthalpy_kcal_per_mol": 83.4}
{"substituent": "difluoromethyl", "molecule": "O=C(O)C(C(=O)O)C(F)F", "product": "O=[C]O + O=C(O)[CH]C(F)F", "bond_dissociation_enthalpy_kcal_per_mol": 83.9}
{"substituent": "hydroxymethyl", "molecule": "O=C(O)C(CO)C(=O)O", "product": "O=[C]O + O=C(O)[CH]CO", "bond_dissociation_enthalpy_kcal_per_mol": 84.6}
{"substituent": "methoxymethyl", "molecule": "COCC(C(=O)O)C(=O)O", "product": "COC[CH]C(=O)O + O=[C]O", "bond_dissociation_enthalpy_kcal_per_mol": 85.3}
{"substituent": "silyl", "molecule": "O=C(O)C([SiH3])C(=O)O", "product": "O=[C]O + O=C(O)[CH][SiH3]", "bond_dissociation_enthalpy_kcal_per_mol": 85.8}
{"substituent": "H", "molecule": "malonic acid, O=C(O)CC(=O)O", "product": "O=[C]O + [CH2]C(=O)O", "bond_dissociation_enthalpy_kcal_per_mol": 86.1}
{"substituent": "methylsulfinyl", "molecule": "CS(=O)C(C(=O)O)C(=O)O", "product": "CS(=O)[CH]C(=O)O + O=[C]O", "bond_dissociation_enthalpy_kcal_per_mol": 87.5}

{"substituent": "dimethylamino", "molecule": "CN(C)c1cccc(CCCc2ccccc2)c1", "product": "CN(C)c1[c]ccc(CCCc2ccccc2)c1 + [H]", "bond_dissociation_enthalpy_kcal_per_mol": 111.4}
{"substituent": "carbamoyl", "molecule": "NC(=O)c1cccc(CCCc2ccccc2)c1", "product": "NC(=O)c1[c]ccc(CCCc2ccccc2)c1 + [H]", "bond_dissociation_enthalpy_kcal_per_mol": 111.8}
{"substituent": "acetyl", "molecule": "CC(=O)c1cccc(CCCc2ccccc2)c1", "product": "CC(=O)c1[c]ccc(CCCc2ccccc2)c1 + [H]", "bond_dissociation_enthalpy_kcal_per_mol": 112.6}
{"substituent": "aminomethyl", "molecule": "NCc1cccc(CCCc2ccccc2)c1", "product": "NCc1[c]ccc(CCCc2ccccc2)c1 + [H]", "bond_dissociation_enthalpy_kcal_per_mol": 112.6}
{"substituent": "isopropyl", "molecule": "CC(C)c1cccc(CCCc2ccccc2)c1", "product": "CC(C)c1[c]ccc(CCCc2ccccc2)c1 + [H]", "bond_dissociation_enthalpy_kcal_per_mol": 112.7}
{"substituent": "methyl", "molecule": "Cc1cccc(CCCc2ccccc2)c1", "product": "Cc1[c]ccc(CCCc2ccccc2)c1 + [H]", "bond_dissociation_enthalpy_kcal_per_mol": 112.7}
{"substituent": "ethyl", "molecule": "CCc1cccc(CCCc2ccccc2)c1", "product": "CCc1[c]ccc(CCCc2ccccc2)c1 + [H]", "bond_dissociation_enthalpy_kcal_per_mol": 112.7}
{"substituent": "cyclopropyl", "molecule": "c1ccc(CCCc2cccc(C3CC3)c2)cc1", "product": "[c]1ccc(CCCc2ccccc2)cc1C1CC1 + [H]", "bond_dissociation_enthalpy_kcal_per_mol": 112.7}
{"substituent": "methylthio", "molecule": "CSc1cccc(CCCc2ccccc2)c1", "product": "CSc1[c]ccc(CCCc2ccccc2)c1 + [H]", "bond_dissociation_enthalpy_kcal_per_mol": 112.8}
{"substituent": "H", "molecule": "c1ccc(CCCc2ccccc2)cc1", "product": "[c]1ccc(CCCc2ccccc2)cc1 + [H]", "bond_dissociation_enthalpy_kcal_per_mol": 112.8}
{"substituent": "vinyl", "molecule": "C=Cc1cccc(CCCc2ccccc2)c1", "product": "C=Cc1[c]ccc(CCCc2ccccc2)c1 + [H]", "bond_dissociation_enthalpy_kcal_per_mol": 112.9}
{"substituent": "methoxy", "molecule": "COc1cccc(CCCc2ccccc2)c1", "product": "COc1[c]ccc(CCCc2ccccc2)c1 + [H]", "bond_dissociation_enthalpy_kcal_per_mol": 113.0}
{"substituent": "mercapto", "molecule": "Sc1cccc(CCCc2ccccc2)c1", "product": "Sc1[c]ccc(CCCc2ccccc2)c1 + [H]", "bond_dissociation_enthalpy_kcal_per_mol": 113.1}
{"substituent": "amino", "molecule": "Nc1cccc(CCCc2ccccc2)c1", "product": "Nc1[c]ccc(CCCc2ccccc2)c1 + [H]", "bond_dissociation_enthalpy_kcal_per_mol": 113.4}
{"substituent": "hydroxymethyl", "molecule": "OCc1cccc(CCCc2ccccc2)c1", "product": "OCc1[c]ccc(CCCc2ccccc2)c1 + [H]", "bond_dissociation_enthalpy_kcal_per_mol": 113.5}
{"substituent": "formyl", "molecule": "O=Cc1cccc(CCCc2ccccc2)c1", "product": "O=Cc1[c]ccc(CCCc2ccccc2)c1 + [H]", "bond_dissociation_enthalpy_kcal_per_mol": 113.6}
{"substituent": "hydroxy", "molecule": "Oc1cccc(CCCc2ccccc2)c1", "product": "Oc1[c]ccc(CCCc2ccccc2)c1 + [H]", "bond_dissociation_enthalpy_kcal_per_mol": 113.6}
{"substituent": "carboxy", "molecule": "O=C(O)c1cccc(CCCc2ccccc2)c1", "product": "O=C(O)c1[c]ccc(CCCc2ccccc2)c1 + [H]", "bond_dissociation_enthalpy_kcal_per_mol": 114.0}
{"substituent": "ethynyl", "molecule": "C#Cc1cccc(CCCc2ccccc2)c1", "product": "C#Cc1[c]ccc(CCCc2ccccc2)c1 + [H]", "bond_dissociation_enthalpy_kcal_per_mol": 114.1}
{"substituent": "bromo", "molecule": "Brc1cccc(CCCc2ccccc2)c1", "product": "Brc1[c]ccc(CCCc2ccccc2)c1 + [H]", "bond_dissociation_enthalpy_kcal_per_mol": 114.3}
{"substituent": "cyano", "molecule": "N#Cc1cccc(CCCc2ccccc2)c1", "product": "N#Cc1[c]ccc(CCCc2ccccc2)c1 + [H]", "bond_dissociation_enthalpy_kcal_per_mol": 114.7}
{"substituent": "chloro", "molecule": "Clc1cccc(CCCc2ccccc2)c1", "product": "Clc1[c]ccc(CCCc2ccccc2)c1 + [H]", "bond_dissociation_enthalpy_kcal_per_mol": 114.7}
{"substituent": "fluoro", "molecule": "Fc1cccc(CCCc2ccccc2)c1", "product": "Fc1[c]ccc(CCCc2ccccc2)c1 + [H]", "bond_dissociation_enthalpy_kcal_per_mol": 115.4}
{"substituent": "nitro", "molecule": "O=[N+]([O-])c1cccc(CCCc2ccccc2)c1", "product": "O=[N+]([O-])c1[c]ccc(CCCc2ccccc2)c1 + [H]", "bond_dissociation_enthalpy_kcal_per_mol": 115.7}